Relaxed molecules, calculated positions (Å). Atoms in the order of the SMILES, hydrogens last

## NC[C@@H]1CC[C@H](C(F)F)C1=O

atom x y z
N1 0.232 -3.166 -0.254
C2 0.211 -2.034 0.671
C3 -0.492 -0.856 0.031
C4 0.209 -0.208 -1.163
C5 -0.398 1.202 -1.249
C6 -0.642 1.619 0.205
C7 0.441 2.493 0.784
F8 0.465 3.695 0.153
F9 1.664 1.921 0.578
C10 -0.687 0.303 0.989
O11 -0.819 0.230 2.186
H12 0.603 -3.985 0.207
H13 0.847 -2.973 -1.032
H14 1.207 -1.710 0.995
H15 -0.337 -2.328 1.564
H16 -1.497 -1.174 -0.276
H17 1.278 -0.138 -0.958
H18 0.074 -0.770 -2.086
H19 0.245 1.904 -1.776
H20 -1.349 1.164 -1.778
H21 -1.583 2.149 0.355
H22 0.326 2.662 1.852

Double bond: C10=O11

Angles: N1–C2–C3 110°, C2–C3–C4 117°, C2–C3–C10 113°, C4–C3–C10 103°, C3–C4–C5 105°, C4–C5–C6 105°, C5–C6–C7 114°, C5–C6–C10 105°, C7–C6–C10 109°, C6–C7–F8 110°, C6–C7–F9 110°, F8–C7–F9 107°, C3–C10–C6 109°, C3–C10–O11 126°, C6–C10–O11 124°

C6 [C@H]: H21, C7, C10 anticlockwise seen from C5

## C=CCc1cc(C2CCC2)on1

atom x y z
C1 -1.057 4.407 1.006
C2 -1.666 3.348 0.478
C3 -2.020 2.109 1.248
C4 -1.337 0.900 0.692
C5 0.058 0.671 0.533
C6 0.129 -0.568 -0.017
C7 1.248 -1.435 -0.438
C8 1.326 -2.882 0.116
C9 1.849 -3.331 -1.265
C10 1.233 -2.048 -1.862
O11 -1.114 -1.058 -0.187
N12 -2.042 -0.116 0.266
H13 -0.822 5.275 0.407
H14 -0.783 4.434 2.052
H15 -1.926 3.345 -0.575
H16 -1.736 2.237 2.294
H17 -3.095 1.928 1.212
H18 0.871 1.329 0.781
H19 2.184 -0.908 -0.258
H20 0.326 -3.267 0.306
H21 1.954 -3.048 0.989
H22 2.936 -3.302 -1.303
H23 1.503 -4.286 -1.651
H24 0.208 -2.216 -2.187
H25 1.780 -1.520 -2.638

Double bond: C1=C2
Aromatic bonds: C4:C5, C4:N12, C5:C6, C6:O11, O11:N12

Angles: C1–C2–C3 124°, C2–C3–C4 112°, C3–C4–C5 128°, C3–C4–N12 120°, C5–C4–N12 112°, C4–C5–C6 104°, C5–C6–C7 134°, C5–C6–O11 110°, C7–C6–O11 117°, C6–C7–C8 119°, C6–C7–C10 119°, C8–C7–C10 88°, C7–C8–C9 88°, C8–C9–C10 88°, C7–C10–C9 88°, C6–O11–N12 109°, C4–N12–O11 106°

## O=C(O)N(c1ccccc1)C(F)F

atom x y z
O1 1.852 -2.724 1.180
C2 1.486 -1.765 0.545
O3 2.172 -1.247 -0.487
N4 0.330 -1.061 0.773
C5 -0.066 0.073 -0.013
C6 -0.822 -0.120 -1.161
C7 -1.214 0.981 -1.914
C8 -0.854 2.263 -1.511
C9 -0.101 2.446 -0.356
C10 0.294 1.349 0.398
C11 -0.510 -1.494 1.826
F12 -0.698 -0.495 2.720
F13 -1.741 -1.802 1.353
H14 2.958 -1.798 -0.571
H15 -1.097 -1.123 -1.456
H16 -1.802 0.839 -2.808
H17 -1.161 3.118 -2.096
H18 0.175 3.442 -0.042
H19 0.875 1.472 1.302
H20 -0.075 -2.355 2.318

Double bond: O1=C2
Aromatic bonds: C5:C6, C5:C10, C6:C7, C7:C8, C8:C9, C9:C10

Angles: O1–C2–O3 124°, O1–C2–N4 125°, O3–C2–N4 111°, C2–N4–C5 123°, C2–N4–C11 118°, C5–N4–C11 119°, N4–C5–C6 120°, N4–C5–C10 120°, C6–C5–C10 121°, C5–C6–C7 119°, C6–C7–C8 120°, C7–C8–C9 120°, C8–C9–C10 120°, C5–C10–C9 119°, N4–C11–F12 110°, N4–C11–F13 110°, F12–C11–F13 106°

## N#Cc1ccc(COC(=N)CS)cc1

atom x y z
N1 -5.105 -1.079 -1.945
C2 -4.151 -0.652 -1.447
C3 -2.970 -0.125 -0.825
C4 -2.724 -0.383 0.525
C5 -1.584 0.133 1.121
C6 -0.680 0.899 0.383
C7 0.551 1.441 1.051
O8 1.477 0.392 1.378
C9 2.256 -0.042 0.365
N10 2.207 0.465 -0.791
C11 3.132 -1.159 0.879
S12 4.159 -1.961 -0.366
C13 -0.931 1.144 -0.964
C14 -2.074 0.640 -1.571
H15 -3.427 -0.975 1.094
H16 -1.391 -0.059 2.168
H17 1.044 2.176 0.419
H18 0.301 1.885 2.011
H19 2.891 0.003 -1.386
H20 2.513 -1.890 1.394
H21 3.818 -0.749 1.621
H22 3.174 -2.647 -0.956
H23 -0.216 1.713 -1.540
H24 -2.271 0.830 -2.616

Double bond: C9=N10
Triple bond: N1#C2
Aromatic bonds: C3:C4, C3:C14, C4:C5, C5:C6, C6:C13, C13:C14

Angles: N1–C2–C3 180°, C2–C3–C4 120°, C2–C3–C14 120°, C4–C3–C14 120°, C3–C4–C5 119°, C4–C5–C6 121°, C5–C6–C7 120°, C5–C6–C13 119°, C7–C6–C13 121°, C6–C7–O8 111°, C7–O8–C9 116°, O8–C9–N10 122°, O8–C9–C11 108°, N10–C9–C11 129°, C9–C11–S12 115°, C6–C13–C14 120°, C3–C14–C13 120°